Isomers, computed (isolated molecules, 298.15 K)

C8H10O3S (±0.02 eV):

isomer: relative enthalpy (eV)
- CC#C[C@@H](O)/C=C\C(=O)[S@@](C)=O: 1.941
- C#CC/C=C/C(=O)OC[S@@](C)=O: 1.608
- C#CCCOC(=O)/C=C/[S@@](C)=O: 1.531
- CS(=O)(=O)/C=C/C=C/C=C/C=O: 0.562
- C[S@@](=O)/C=C(\O)Cc1ccco1: 0.228
- C/C(=C\S(C)(=O)=O)c1ccco1: 0.000

C7H10F3NO (±0.01 eV):

- C=C[C@@H](OC/C=C/N)C(F)(F)F: 0.037
- C=C[C@@H](OC/C=C\N)C(F)(F)F: 0.000